Isomers of C9H14NOP (computed, gas phase, 298.15 K, from a machine-learned potential, ±2 kJ/mol)

| isomer | ΔH relative to the lowest isomer listed (kJ/mol) |
| --- | --- |
| CP(C)c1ccc(O)c(CN)c1 | 0.0 |
| CP(C)c1ccnc(CCO)c1 | 28.4 |
| COc1ccc(NP(C)C)cc1 | 37.6 |
| COc1cc(N)cc(P(C)C)c1 | 45.0 |